# Bonds broken and formed, computed (gas phase, 298.15 K, bond dissociation enthalpies in kJ/mol, ±2 kJ/mol)

N#Cc1nc(Cl)co1 + methane (C) → Cc1coc(C#N)n1 + hydrogen chloride (Cl): ΔH -48.7 kJ/mol
  broken: C-Cl in N#Cc1nc(Cl)co1 417.4, C-H in methane (C) 438.0
  formed: C-C in Cc1coc(C#N)n1 473.0, Cl-H in hydrogen chloride (Cl) 431.1

N#Cc1nc(F)co1 + chloromethane (CCl) → acetonitrile (CC#N) + Fc1coc(Cl)n1: ΔH -23.1 kJ/mol
  broken: C-C in N#Cc1nc(F)co1 556.0, C-Cl in chloromethane (CCl) 349.7
  formed: C-C in acetonitrile (CC#N) 511.7, C-Cl in Fc1coc(Cl)n1 417.1

NC(=O)c1coc(F)n1 + hydrogen bromide (Br) → NC(=O)c1coc(Br)n1 + hydrogen fluoride (F): ΔH -8.8 kJ/mol
  broken: C-F in NC(=O)c1coc(F)n1 549.1, Br-H in hydrogen bromide (Br) 364.7
  formed: C-Br in NC(=O)c1coc(Br)n1 352.3, F-H in hydrogen fluoride (F) 570.3